# Calculated isomers (gas phase, 298.15 K)

## C9H11F3O2SSi (±3 kJ/mol)

isomer: ΔH relative to the lowest isomer listed (kJ/mol)
C[S@](=O)CO[SiH2]c1ccc(C(F)(F)F)cc1: 0
CS(=O)(=O)[SiH2]Cc1ccc(C(F)(F)F)cc1: 35

## C5H10N2O (±0.8 kJ/mol)

NC(=O)[C@@H]1C[C@H](N)C1: 0
NC(=O)[C@@H]1C[C@@H](N)C1: 4

## C14H20BN5O3S (±1.4 kJ/mol)

C[C@H](c1ccn(B(O)O)c1)[C@@H]1CC[C@](S)(C(=O)Nc2cnn[nH]2)C1: 0
C[C@H](c1ccn(B(O)O)c1)[C@@H]1CC[C@@](S)(C(=O)Nc2cnn[nH]2)C1: 2
C[C@H](c1ccn(B(O)O)c1)[C@H]1CC[C@@](S)(C(=O)Nc2cnn[nH]2)C1: 3
C[C@H](c1ccn(B(O)O)c1)[C@H]1CC[C@](S)(C(=O)Nc2cnn[nH]2)C1: 5

## C8H9NO2 (±2 kJ/mol)

O=C(O)CCc1ccncc1: 0
COC(=O)Cc1ccncc1: 50
O=COCCc1ccncc1: 62
CC#CCC(=O)OCCC#N: 210
CCc1ccc([N+](=O)[O-])cc1: 289
C=CCC(=O)O/N=C\C#CC: 413
C#C/C=N\OC(=O)CC(=C)C: 422
C#C/C=N\OC(=O)CC1CC1: 460

## C6H6F3N3O3S (±3 kJ/mol)

CCOC(F)(F)NC(=O)Oc1snnc1F: 0
CSc1onnc1C(=O)NCOC(F)(F)F: 8
NS(=O)(=O)c1n[nH]c2c1C[C@H]2OC(F)(F)F: 128

## C16H25N5O2S (±1.4 kJ/mol)

Cc1c(S(=O)(=O)N[C@]2(C#N)CC[C@@H]3CCCC[C@H]32)nnn1C(C)C: 0
Cc1c(S(=O)(=O)N[C@]2(C#N)CC[C@@H]3CCCC[C@@H]32)nnn1C(C)C: 5
Cc1c(S(=O)(=O)N[C@]2(C#N)CC[C@H]3CCCC[C@H]32)nnn1C(C)C: 6
Cc1c(S(=O)(=O)N[C@]2(C#N)CC[C@H]3CCCC[C@@H]32)nnn1C(C)C: 7